# Vibrations (computed, gas phase, harmonic)

## C[C@@H]1CC[C@H]2CCCC[C@@]2(NN)C[C@@H](/N=N/c2ccccn2)C1, C18H29N5

Harmonic vibrations (cm^-1): 18, 30, 33, 74, 81, 100, 111, 134, 149, 173, 194, 202, 215, 248, 260, 276, 284, 309, 333, 350, 368, 377, 384, 396, 410, 417, 446, 448, 467, 488, 508, 521, 554, 581, 622, 636, 656, 690, 747, 753, 784, 794, 800, 807, 821, 857, 867, 882, 892, 900, 908, 926, 931, 946, 960, 971, 984, 1003, 1008, 1012, 1013, 1027, 1047, 1052, 1064, 1072, 1088, 1109, 1114, 1116, 1128, 1134, 1152, 1159, 1161, 1176, 1191, 1200, 1214, 1235, 1243, 1262, 1281, 1284, 1285, 1296, 1307, 1314, 1325, 1327, 1330, 1341, 1343, 1362, 1371, 1384, 1388, 1390, 1395, 1397, 1407, 1408, 1409, 1423, 1466, 1481, 1483, 1485, 1489, 1496, 1498, 1499, 1505, 1506, 1508, 1514, 1517, 1580, 1623, 1637, 1684, 2995, 3016, 3020, 3023, 3024, 3025, 3027, 3032, 3034, 3035, 3036, 3039, 3052, 3064, 3068, 3073, 3083, 3084, 3090, 3097, 3102, 3113, 3176, 3196, 3211, 3218, 3445, 3518, 3570
Zero-point energy: 1216 kJ/mol
Entropy at 298.15 K (vibrations below 60 cm^-1 counted as 60): 622.6 J/(mol K)
Rotational constants (GHz): 0.451, 0.136, 0.117

## C[C@@H]1CC[C@@H]2CCCCC[C@]2(S(=O)(=O)[C@@H]2CCC[C@H](Cl)N2)C1, C17H30ClNO2S

Harmonic vibrations (cm^-1): 32, 43, 64, 88, 107, 108, 132, 153, 162, 190, 206, 231, 243, 249, 266, 270, 271, 287, 306, 308, 312, 329, 357, 364, 390, 394, 445, 454, 467, 477, 488, 498, 523, 525, 541, 584, 620, 692, 765, 775, 785, 802, 818, 846, 857, 866, 866, 880, 894, 905, 928, 952, 958, 961, 966, 979, 984, 986, 1003, 1017, 1051, 1069, 1080, 1085, 1100, 1123, 1124, 1130, 1143, 1148, 1158, 1162, 1166, 1170, 1183, 1190, 1201, 1225, 1242, 1263, 1266, 1270, 1270, 1292, 1305, 1315, 1322, 1329, 1330, 1338, 1342, 1346, 1367, 1372, 1374, 1378, 1380, 1386, 1391, 1393, 1395, 1403, 1406, 1410, 1413, 1415, 1476, 1476, 1488, 1490, 1492, 1494, 1496, 1499, 1504, 1505, 1505, 1506, 1508, 1515, 3003, 3013, 3016, 3018, 3023, 3026, 3027, 3030, 3036, 3042, 3044, 3047, 3048, 3061, 3062, 3065, 3066, 3068, 3072, 3075, 3076, 3088, 3090, 3093, 3098, 3106, 3109, 3120, 3126, 3470
Zero-point energy: 1216 kJ/mol
Entropy at 298.15 K (vibrations below 60 cm^-1 counted as 60): 618.0 J/(mol K)
Rotational constants (GHz): 0.358, 0.190, 0.159

## C[C@@H]1CC[C@H]2CCCCC[C@@]2(S(=O)(=O)[C@H]2CCC[C@H](Cl)N2)C1, C17H30ClNO2S

Harmonic vibrations (cm^-1): 13, 29, 66, 74, 91, 101, 122, 137, 162, 176, 204, 217, 240, 254, 263, 266, 277, 298, 305, 328, 334, 351, 366, 375, 381, 411, 422, 425, 457, 478, 490, 501, 531, 547, 561, 590, 630, 688, 706, 742, 780, 794, 797, 830, 833, 850, 859, 885, 888, 898, 915, 924, 926, 949, 968, 983, 996, 1016, 1020, 1026, 1042, 1077, 1088, 1094, 1101, 1107, 1108, 1124, 1133, 1134, 1151, 1161, 1168, 1189, 1208, 1213, 1224, 1232, 1241, 1258, 1272, 1280, 1287, 1295, 1300, 1308, 1310, 1326, 1332, 1343, 1348, 1351, 1374, 1375, 1382, 1383, 1387, 1391, 1395, 1397, 1400, 1405, 1408, 1413, 1413, 1423, 1478, 1486, 1488, 1490, 1493, 1496, 1499, 1502, 1504, 1504, 1506, 1511, 1514, 1520, 3009, 3021, 3021, 3022, 3025, 3026, 3031, 3033, 3039, 3041, 3046, 3050, 3051, 3058, 3061, 3066, 3068, 3071, 3072, 3077, 3092, 3099, 3100, 3101, 3104, 3106, 3118, 3120, 3144, 3540
Zero-point energy: 1217 kJ/mol
Entropy at 298.15 K (vibrations below 60 cm^-1 counted as 60): 623.3 J/(mol K)
Rotational constants (GHz): 0.400, 0.167, 0.144

## C[C@@H]1CC[C@@H]2CCN[C@@H](NC(=O)N[C@H]3CO[C@H](C(=O)O)C3)[C@H]21, C15H25N3O4

Harmonic vibrations (cm^-1): 15, 21, 40, 46, 54, 67, 79, 87, 104, 139, 156, 188, 203, 224, 242, 246, 281, 286, 348, 359, 388, 397, 402, 442, 458, 467, 475, 510, 554, 587, 609, 610, 622, 673, 712, 723, 748, 764, 772, 775, 797, 823, 842, 851, 878, 896, 902, 931, 946, 952, 957, 960, 969, 979, 980, 1000, 1032, 1046, 1069, 1091, 1099, 1117, 1121, 1128, 1138, 1148, 1158, 1166, 1184, 1207, 1212, 1225, 1230, 1253, 1260, 1262, 1268, 1295, 1303, 1308, 1312, 1315, 1332, 1339, 1345, 1347, 1349, 1358, 1381, 1383, 1385, 1393, 1395, 1401, 1410, 1416, 1417, 1459, 1486, 1494, 1494, 1495, 1501, 1502, 1508, 1516, 1522, 1576, 1754, 1816, 2969, 3000, 3003, 3010, 3015, 3026, 3038, 3039, 3049, 3054, 3072, 3073, 3091, 3094, 3100, 3103, 3108, 3111, 3127, 3128, 3151, 3443, 3512, 3637, 3774
Zero-point energy: 1077 kJ/mol
Entropy at 298.15 K (vibrations below 60 cm^-1 counted as 60): 630.0 J/(mol K)
Rotational constants (GHz): 0.634, 0.130, 0.119